# Computed reaction energies (isolated molecules, 298.15 K, from a machine-learned potential, ±0.9 kcal/mol)

| reaction | type | heat of reaction (kcal/mol) |
| --- | --- | --- |
| CSCNS(=O)(=O)c1cccc(S(C)(=O)=O)c1 + chlorine, ClCl ⇌ CS(=O)(=O)c1cccc(S(=O)(=O)NCSCCl)c1 + hydrogen chloride, Cl | chlorination of a saturated carbon | -27.9 |
| CSCNS(=O)(=O)c1cccc(S(C)(=O)=O)c1 + chlorine, ClCl ⇌ CSCNS(=O)(=O)c1cc(Cl)cc(S(C)(=O)=O)c1 + hydrogen chloride, Cl | chlorination of the aromatic ring | -27.5 |
| CSCNS(=O)(=O)c1cccc(S)c1 + chlorine, ClCl ⇌ CSCNS(=O)(=O)c1cc(S)cc(Cl)c1 + hydrogen chloride, Cl | chlorination of the aromatic ring | -28.2 |
| CSCNS(=O)(=O)c1cccc(S)c1 + nitric acid, O[N+](=O)[O-] ⇌ CSCNS(=O)(=O)c1cc(S)cc([N+](=O)[O-])c1 + water, O | nitration of the aromatic ring with nitric acid | -27.6 |
| CSc1cccc(S(=O)(=O)NCBr)c1 + nitric acid, O[N+](=O)[O-] ⇌ CSc1cccc(S(=O)(=O)NCBr)c1[N+](=O)[O-] + water, O | nitration of the aromatic ring with nitric acid | -21.8 |
| CSc1cccc(S(=O)(=O)NCBr)c1 + hydrogen peroxide, OO ⇌ CS(=O)c1cccc(S(=O)(=O)NCBr)c1 + water, O | oxidation of the sulfur atom with hydrogen peroxide | -49.1 |
| CSc1cccc(S(=O)(=O)NCC(=O)O)c1 ⇌ CNS(=O)(=O)c1cccc(SC)c1 + carbon dioxide, O=C=O | loss of carbon dioxide | -5.8 |
| CSc1cccc(S(=O)(=O)NCC(=O)O)c1 + chlorine, ClCl ⇌ CSc1cccc(S(=O)(=O)NC(Cl)C(=O)O)c1 + hydrogen chloride, Cl | chlorination of a saturated carbon | -24.3 |
| CSc1cccc(S(=O)(=O)NCC(F)(F)F)c1 + nitric acid, O[N+](=O)[O-] ⇌ CSc1cc([N+](=O)[O-])cc(S(=O)(=O)NCC(F)(F)F)c1 + water, O | nitration of the aromatic ring with nitric acid | -28.4 |
| CSc1cccc(S(=O)(=O)NCC(F)(F)F)c1 + hydrogen peroxide, OO ⇌ CS(=O)c1cccc(S(=O)(=O)NCC(F)(F)F)c1 + water, O | oxidation of the sulfur atom with hydrogen peroxide | -49.4 |
| CSc1cccc(S(=O)(=O)NCC=O)c1 + water, O ⇌ CSc1cccc(S(=O)(=O)NCC(O)O)c1 | hydration of the carbonyl group | -9.9 |
| CSc1cccc(S(=O)(=O)NCC=O)c1 + chlorine, ClCl ⇌ CSc1ccc(Cl)c(S(=O)(=O)NCC=O)c1 + hydrogen chloride, Cl | chlorination of the aromatic ring | -26.2 |
| CSc1cccc(S(=O)(=O)NCCl)c1 + nitric acid, O[N+](=O)[O-] ⇌ CSc1ccc([N+](=O)[O-])c(S(=O)(=O)NCCl)c1 + water, O | nitration of the aromatic ring with nitric acid | -25.6 |
| CSc1cccc(S(=O)(=O)NCCl)c1 + nitric acid, O[N+](=O)[O-] ⇌ CSc1cc(S(=O)(=O)NCCl)ccc1[N+](=O)[O-] + water, O | nitration of the aromatic ring with nitric acid | -22.3 |
| CSc1cccc(S(=O)(=O)NCF)c1 + chlorine, ClCl ⇌ CSc1cccc(S(=O)(=O)NCF)c1Cl + hydrogen chloride, Cl | chlorination of the aromatic ring | -24.2 |
| CSc1cccc(S(=O)(=O)NCF)c1 + nitric acid, O[N+](=O)[O-] ⇌ CSc1cc([N+](=O)[O-])cc(S(=O)(=O)NCF)c1 + water, O | nitration of the aromatic ring with nitric acid | -28.2 |